# Effects of one substituent (calculated, gas phase, 298.15 K, ±0.02 eV)

## Bond dissociation enthalpy

substituent,molecule,product,bond dissociation enthalpy (eV)
ethynyl,isopropylacetylene (C#CC(C)C),C#CC([CH2])C + [H],4.456
dimethylphosphoryl,CC(C)P(C)(C)=O,[CH2]C(C)P(C)(C)=O + [H],4.367
mercapto,CC(C)S,[CH2]C(C)S + [H],4.363
dimethoxyphosphoryl,COP(=O)(OC)C(C)C,[CH2]C(C)P(=O)(OC)OC + [H],4.381
amino,CC(C)N,[CH2]C(C)N + [H],4.435

## Deprotonation enthalpy

substituent,molecule,product,deprotonation enthalpy (eV)
cyano,CC(=O)CNCC#N,CC(=O)CN[CH-]C#N,16.017
methylsulfonyl,CC(=O)CNCS(C)(=O)=O,CC(=O)CN[CH-]S(C)(=O)=O,15.905
carboxy,CC(=O)CNCC(=O)O,CC(=O)CN[CH-]C(=O)O,15.739
methoxycarbonyl,COC(=O)CNCC(C)=O,COC(=O)[CH-]NCC(C)=O,15.876
nitro,CC(=O)CNC[N+](=O)[O-],CC(=O)CN[CH-][N+](=O)[O-],15.280

## Proton affinity

substituent,molecule,product,proton affinity (eV)
chloro,CC(=O)OCNS(=O)(=O)c1cccc(Cl)c1,CC(=O)OCNS(=O)(=[OH+])c1cccc(Cl)c1,8.634
dimethylamino,CC(=O)OCNS(=O)(=O)c1cccc(N(C)C)c1,CC(=O)OCNS(=O)(=[OH+])c1cccc(N(C)C)c1,8.782
H,CC(=O)OCNS(=O)(=O)c1ccccc1,CC(=O)OCNS(=O)(=[OH+])c1ccccc1,8.840
isopropyl,CC(=O)OCNS(=O)(=O)c1cccc(C(C)C)c1,CC(=O)OCNS(=O)(=[OH+])c1cccc(C(C)C)c1,8.812
cyano,CC(=O)OCNS(=O)(=O)c1cccc(C#N)c1,CC(=O)OCNS(=O)(=[OH+])c1cccc(C#N)c1,8.463